## Calculated bond strengths of COc1ccncc1CN (gas phase, 298.15 K, ±2 kJ/mol)

bond: radicals formed | bond dissociation enthalpy (kJ/mol)
C-O: [CH3] + NCc1cnccc1[O] | 292
C-O: C[O] + NCc1[c]ccnc1 | 434
C-C: COc1[c]cncc1 + [CH2]N | 404
C-N: [CH2]c1cnccc1OC + [NH2] | 309
C-H: [CH2]Oc1ccncc1CN + [H] | 413
C-H: COc1[c]cncc1CN + [H] | 472
C-H: COc1c[c]ncc1CN + [H] | 448
C-H: COc1ccn[c]c1CN + [H] | 450
C-H: COc1ccncc1[CH]N + [H] | 340
N-H: COc1ccncc1C[NH] + [H] | 422